## Geometry (computed, gas phase, Å, at the energy minimum)

31
C8H16F2N4O
H 1.0407 -1.8071 2.5313
H 2.6936 -1.3107 -2.3526
N -3.1655 -0.4076 0.1362
H -0.0388 -2.9487 1.7098
H 1.4436 0.4986 -3.4765
H 2.2283 -1.5280 0.3444
H 2.6001 1.4093 -2.7726
F -1.7947 0.3589 2.1426
O -1.8941 0.7310 -1.3517
H -1.0068 2.8223 0.1068
N 2.4598 -0.4004 -1.9789
C 1.2525 -1.5480 -0.1616
H -3.7285 -0.7927 -0.5991
C -1.2947 2.3735 1.0529
C -1.2585 0.8650 0.9519
H -0.6222 2.7027 1.8401
H -2.3094 2.6871 1.2901
C -2.1289 0.3788 -0.2098
N 2.3902 0.4777 -3.1033
C 0.1605 0.2881 0.8031
F 0.8531 0.7291 1.9500
C 0.9266 0.7747 -0.4327
H 1.8719 1.1863 -0.0786
H -0.7110 -1.5651 2.5790
H -3.2665 -0.7331 1.0777
C 0.1126 -1.8996 1.9592
H 0.3850 1.5265 -0.9947
C 1.2102 -0.4868 -1.2441
N 0.1634 -1.1417 0.7184
H 1.0712 -2.5575 -0.5310
H 0.3564 -0.6826 -1.9063
SMILES: CN1C[C@H](NN)C[C@@]1(F)[C@](C)(F)C(N)=O

31
C8H16F2N4O
N -1.8212 -0.6588 -2.3619
H -0.3396 2.6478 2.5641
H 2.4371 -0.6638 1.3562
C 1.6192 -0.5339 2.0596
H -3.0990 -2.1472 -2.6020
C 0.5838 -0.3967 -2.0709
H -0.5875 -2.2237 -1.8581
C -0.5587 0.6174 2.4751
N -3.0497 -1.3044 -2.0463
H 1.2843 -1.0095 -2.6357
H -1.9477 0.3229 -2.1472
H 1.0969 -1.4769 2.1929
F 1.3156 1.7497 1.5613
H 2.7761 1.3328 -0.1904
C -0.7078 -0.9493 -0.0980
H 2.0067 -0.2148 3.0250
N -0.8349 1.8553 2.9248
C 2.1738 1.1478 -1.0734
O -1.1897 -0.3788 2.7739
H -3.0836 -1.5806 -1.0684
C 0.6590 0.5131 1.5472
N 1.2192 0.0752 -0.8389
H -0.2925 -1.8016 0.4340
F -0.6027 1.4117 -0.2157
H -1.6659 1.9821 3.4722
H 2.8332 0.8328 -1.8798
C 0.1868 0.2600 0.1095
H -1.7057 -0.7677 0.2927
H 0.2801 0.4428 -2.7076
H 1.6818 2.0791 -1.3688
C -0.6676 -1.1627 -1.6255
SMILES: CN1C[C@H](NN)C[C@@]1(F)[C@@](C)(F)C(N)=O

30
C9H16N2O3
H 1.2485 0.9960 -0.5188
H -1.5397 1.7425 1.8555
H -0.1734 2.9528 -0.4030
C -0.5143 -0.0878 2.2833
C 0.0298 -0.2284 -1.8821
C -0.0912 -1.7531 -1.7741
N -0.7825 0.9759 0.0804
H 1.7676 -1.2419 -0.0081
C -0.6529 1.2105 1.5128
H -1.9209 2.6999 -0.2048
H 0.2232 1.8495 1.7356
N 1.0938 0.1887 -2.8507
C 0.7337 -0.8109 1.8192
H 1.5987 -0.2155 2.1325
C 0.3923 0.3041 -0.4707
H 0.8156 -1.7822 2.3087
C -0.1919 -2.0189 -0.2733
C -1.0035 2.2541 -0.5836
H -0.8753 0.2368 -2.2503
O -0.5029 0.1514 3.6812
H -0.9370 -2.1263 -2.3463
O 2.1877 -0.3481 -2.7592
O 0.8153 1.0790 -3.6404
H 0.0988 -3.0346 -0.0100
H 0.8192 -2.2050 -2.1648
H 0.3167 0.6020 3.8997
H -1.2095 -1.8504 0.0794
H -1.1025 2.1281 -1.6592
C 0.7563 -0.9712 0.3061
H -1.3999 -0.6970 2.1051
SMILES: CN1C[C@H](O)C[C@H]2CC[C@H]([N+](=O)[O-])[C@H]21

45
C16H21BrF3N3O
N 0.5442 -2.2794 -1.1797
C -1.6550 3.4537 0.5421
C -2.6672 5.0228 -0.7652
C -0.4099 -2.0022 -0.1122
F 1.6244 -1.4694 -3.8793
H 0.5648 -3.3341 -3.0016
O -0.6471 -1.2661 2.1688
Br 0.6934 -2.7817 4.1465
H -1.5550 3.0205 1.5295
C 1.2049 -1.0378 -1.5709
H -0.7866 0.9692 1.3105
H -3.3969 5.8188 -0.8332
H -0.9863 -3.2927 2.3658
H 1.2680 0.4004 2.9143
H -0.3835 3.3209 -2.5789
F 3.0250 -2.2877 -2.4607
C 0.3043 -1.4822 1.1204
C -0.9433 -2.3576 2.9161
C 2.2131 -1.2581 -2.6935
C -0.8581 2.9859 -0.5095
H -2.2941 -2.8701 4.2979
H 0.8830 1.8472 -1.0971
N -2.0977 -2.1167 3.6569
C 1.0273 -0.1670 0.8318
H 0.4810 -0.3128 -1.9745
C 1.8890 0.2202 2.0384
H 1.0419 -2.2158 1.4568
H -0.6870 -3.8033 -1.8606
H 2.5874 -0.5821 2.2803
C -0.9911 3.6308 -1.7383
H -2.0328 -1.2444 4.1631
H 2.4428 0.4775 -0.6566
C -0.1449 -2.9558 -2.2738
H 2.4519 1.1266 1.8182
H -0.8622 -2.3006 -2.7868
H -0.9199 -2.9357 0.1264
H -1.1775 -1.2740 -0.4196
C 0.0268 0.9377 0.5941
C -1.9101 4.6613 -1.8714
N -2.5440 4.4386 0.4309
H 2.7073 -1.1506 -0.0589
C 1.9364 -0.4408 -0.3672
C 0.0931 1.8787 -0.3542
H -2.0395 5.1766 -2.8119
F 2.9797 -0.1689 -2.8533
SMILES: CN1C[C@H](O[C@H](N)Br)[C@](C)(/C=C/c2cccnc2)C[C@H]1C(F)(F)F